## Calculated electron affinities of radicals (gas phase, 298.15 K, from a machine-learned potential, ±0.02 eV)

| radical | anion | electron affinity (eV) |
| --- | --- | --- |
| [NH]c1cccc(C(=O)NCBr)c1 | [NH-]c1cccc(C(=O)NCBr)c1 | 2.152 |